# Dissociation curves (calculated, gas phase, molecules kept rigid in the shapes that they have in contact, zero with the same shapes far apart, machine-learned potential, ±0.4 kJ/mol)

## c1ccoc1 and c1ccsc1, C···S

distance (Å),energy (kJ/mol)
3.15,-6
3.35,-12
3.55,-13
3.75,-12
3.95,-11
4.25,-8
4.55,-6
5.05,-4
5.55,-2
6.55,-1
7.55,0
9.55,0

## C=CC(=O)CN and CS, C···S

distance (Å),energy (kJ/mol)
3.13,-11
3.33,-19
3.53,-21
3.73,-20
3.93,-18
4.23,-14
4.53,-10
5.03,-6
5.53,-4
6.53,-2
7.53,-1
9.53,0

## OC/C=C/CS and ClC(Cl)Cl, O···Cl

distance (Å),energy (kJ/mol)
3.03,-16
3.23,-23
3.43,-25
3.63,-24
3.83,-22
4.13,-17
4.43,-13
4.93,-8
5.43,-5
6.43,-2
7.43,-1
9.43,0

## O=C=C/C=C/O and C, H···C

distance (Å),energy (kJ/mol)
2.20,-2
2.40,-6
2.60,-7
2.80,-6
3.00,-5
3.30,-4
3.60,-3
4.10,-2
4.60,-1
5.60,0
6.60,0
8.60,0

## O=CC1C=C1 and CO, O···H

distance (Å),energy (kJ/mol)
1.52,-10
1.72,-26
1.92,-29
2.12,-27
2.32,-24
2.62,-18
2.92,-14
3.42,-8
3.92,-5
4.92,-3
5.92,-1
7.92,-1

## N#C[C@@H](N)CCl and CNC(C)=O, C···C

distance (Å),energy (kJ/mol)
2.81,-26
3.01,-42
3.21,-46
3.41,-43
3.61,-39
3.91,-31
4.21,-24
4.71,-16
5.21,-11
6.21,-6
7.21,-3
9.21,-1